Computed geometry and vibrations (gas phase, Å, at the energy minimum)

**CSc1cccc(NC(=O)CC(C)C)c1, C12H17NOS**

Frequencies (harmonic, cm-1): 15, 27, 49, 60, 68, 103, 157, 174, 225, 231, 247, 259, 262, 268, 328, 362, 374, 383, 420, 442, 444, 536, 565, 585, 652, 697, 699, 751, 768, 784, 849, 880, 888, 908, 933, 937, 959, 974, 981, 983, 995, 998, 1012, 1110, 1118, 1130, 1154, 1188, 1202, 1219, 1261, 1279, 1297, 1329, 1348, 1363, 1378, 1392, 1409, 1424, 1457, 1477, 1477, 1491, 1494, 1502, 1508, 1512, 1516, 1562, 1636, 1643, 1747, 3023, 3026, 3028, 3049, 3058, 3083, 3096, 3104, 3112, 3115, 3142, 3150, 3171, 3185, 3203, 3273, 3637
Zero-point energy: 169.1 kcal/mol
Entropy at 298.15 K (vibrations below 60 cm^-1 counted as 60): 538.2 J/(mol K)
Rotational constants (GHz): 1.018, 0.242, 0.207

32
CSc1cccc(NC(=O)CC(C)C)c1
H 1.28 -1.26 -0.96
S 2.30 -2.31 -3.55
H -2.25 1.78 4.08
H 0.46 1.01 2.95
H 2.89 -2.84 -1.27
H -3.09 1.12 1.73
H 2.66 -4.26 -2.31
O 0.52 -0.91 1.02
C -2.71 0.12 1.91
H 0.15 2.69 -2.13
C 1.52 0.22 -4.02
C 0.57 1.72 -2.39
H -2.71 0.18 4.66
H 1.24 -3.40 -1.68
H 0.90 2.22 -4.44
C 1.63 -0.77 -3.04
H -1.06 0.77 4.88
H -0.10 2.00 -0.00
H -2.44 -0.32 0.94
H -0.69 1.97 2.01
H -1.15 -0.86 3.00
N 0.24 1.06 -0.12
H 1.84 0.02 -5.03
C -1.90 0.76 4.20
C 0.99 1.46 -3.68
C -0.36 0.95 2.23
C -1.52 0.16 2.85
C 1.21 -0.52 -1.73
H -3.52 -0.48 2.33
C 0.18 0.26 1.00
C 0.68 0.73 -1.41
C 2.26 -3.28 -2.04

**C(=C/c1cccc2cccnc12)/c1ccccc1, C17H13N**

Frequencies (harmonic, cm-1): 22, 32, 60, 114, 130, 179, 187, 230, 274, 376, 411, 411, 442, 470, 481, 492, 509, 546, 568, 592, 627, 645, 682, 708, 729, 758, 769, 784, 809, 824, 837, 858, 860, 894, 931, 944, 967, 988, 989, 990, 999, 1004, 1017, 1042, 1048, 1055, 1093, 1100, 1148, 1171, 1176, 1196, 1199, 1227, 1245, 1262, 1285, 1322, 1349, 1356, 1398, 1407, 1442, 1458, 1479, 1503, 1529, 1537, 1618, 1623, 1637, 1649, 1656, 1681, 3147, 3162, 3173, 3177, 3179, 3181, 3186, 3190, 3190, 3198, 3204, 3208, 3209
Zero-point energy: 156.4 kcal/mol
Entropy at 298.15 K (vibrations below 60 cm^-1 counted as 60): 485.9 J/(mol K)
Rotational constants (GHz): 1.010, 0.242, 0.221

31
C(=C/c1cccc2cccnc12)/c1ccccc1
H -3.12 -0.61 -0.92
C 1.11 -0.39 2.06
H 0.98 -5.29 -0.11
C -0.41 0.88 0.50
H 1.70 -0.32 2.96
H -1.79 3.45 -3.08
C -1.10 3.30 -2.26
C -1.24 2.17 -1.42
H -2.95 1.33 -2.44
C 0.91 -4.13 1.70
H 1.29 -1.04 -0.58
C -2.25 1.20 -1.62
C -2.34 0.13 -0.78
C -0.10 4.20 -2.00
H -1.52 -0.88 0.94
C 0.77 3.96 -0.91
C 1.17 -1.91 0.06
C 0.95 -2.86 2.25
H 0.04 5.08 -2.62
C 1.14 -3.18 -0.49
H 1.23 -3.30 -1.56
C 0.53 0.74 1.62
C 1.06 -1.73 1.44
C 1.00 -4.30 0.32
N 0.68 2.92 -0.12
H 0.81 -4.99 2.35
C -0.32 2.02 -0.36
C -1.43 -0.03 0.28
H 1.56 4.66 -0.70
H 0.76 1.66 2.15
H 0.88 -2.73 3.33

**C(=C\c1cccc2cccnc12)/c1ccccc1, C17H13N**

Frequencies (harmonic, cm-1): 18, 48, 52, 90, 142, 173, 195, 223, 236, 303, 395, 408, 424, 465, 476, 500, 514, 548, 566, 573, 627, 643, 652, 701, 753, 759, 766, 806, 821, 836, 852, 868, 874, 900, 925, 931, 967, 986, 987, 994, 999, 1005, 1016, 1043, 1049, 1060, 1099, 1104, 1149, 1172, 1184, 1201, 1223, 1235, 1257, 1282, 1302, 1330, 1343, 1351, 1364, 1400, 1421, 1459, 1483, 1502, 1532, 1538, 1617, 1624, 1638, 1649, 1656, 1682, 3145, 3162, 3171, 3177, 3180, 3181, 3187, 3190, 3197, 3204, 3204, 3209, 3209
Zero-point energy: 156.4 kcal/mol
Entropy at 298.15 K (vibrations below 60 cm^-1 counted as 60): 492.3 J/(mol K)
Rotational constants (GHz): 1.069, 0.191, 0.164

31
C(=C\c1cccc2cccnc12)/c1ccccc1
H 0.27 0.12 1.09
H -3.00 -3.70 -2.00
C 1.14 0.79 -0.71
H -1.02 -2.97 -3.30
C -3.86 -2.26 1.70
C -1.68 -1.46 0.22
H -4.69 -2.53 2.32
H 2.49 2.59 -2.12
C 2.68 2.68 -1.06
C -2.92 -1.31 2.15
H 4.02 4.34 -1.30
N -1.88 -0.91 1.46
C -0.56 -1.02 -0.54
H 1.86 1.27 1.91
H 3.37 3.02 2.72
C -2.57 -2.43 -0.32
C -2.32 -2.96 -1.60
C 3.18 2.93 1.66
C 3.79 3.80 0.76
H 1.13 0.71 -1.79
H 4.47 4.56 1.12
C -1.23 -2.55 -2.32
C 2.05 1.80 -0.17
C 0.33 -0.00 0.02
H 0.52 -1.30 -2.36
C 3.55 3.67 -0.60
H -3.04 -0.86 3.13
C -3.68 -2.82 0.46
C -0.35 -1.59 -1.79
C 2.32 1.94 1.20
H -4.37 -3.55 0.07

**COC(=O)c1ccc2c(c1)S[C@@H](Br)C2, C10H9BrO2S**

Frequencies (harmonic, cm-1): 35, 43, 82, 115, 137, 158, 179, 233, 260, 294, 315, 334, 358, 424, 478, 507, 523, 548, 597, 656, 706, 738, 756, 772, 817, 858, 885, 918, 957, 988, 1010, 1015, 1073, 1133, 1162, 1169, 1186, 1207, 1215, 1226, 1235, 1281, 1306, 1331, 1356, 1433, 1464, 1479, 1496, 1508, 1517, 1618, 1647, 1780, 3022, 3066, 3122, 3149, 3159, 3180, 3188, 3217, 3219
Zero-point energy: 107.0 kcal/mol
Entropy at 298.15 K (vibrations below 60 cm^-1 counted as 60): 482.3 J/(mol K)
Rotational constants (GHz): 1.081, 0.206, 0.197

23
COC(=O)c1ccc2c(c1)S[C@@H](Br)C2
C 0.95 1.62 -4.09
H -0.85 2.53 0.35
S 0.30 -2.92 0.88
H -0.70 -1.03 3.81
H -0.21 -3.59 3.12
Br 1.85 -2.26 3.51
C -0.63 1.48 0.44
C -0.88 0.79 1.62
C -0.02 -1.21 0.58
H 1.61 2.46 -3.90
H 0.01 1.99 -4.49
C 0.16 1.62 -1.90
C 0.13 -2.67 2.66
H -1.30 1.30 2.47
C -0.08 0.82 -0.66
O -0.12 2.79 -2.01
H -1.85 -1.88 2.77
H 0.68 -1.03 -1.45
C 0.24 -0.53 -0.60
C -0.58 -0.57 1.69
O 0.71 0.89 -2.88
H 1.40 0.91 -4.77
C -0.83 -1.50 2.84

**CP(C)[C@@H](CO)Cc1ccccc1, C11H17OP**

Frequencies (harmonic, cm-1): 34, 47, 57, 77, 119, 160, 192, 198, 226, 231, 270, 275, 296, 341, 367, 402, 413, 500, 564, 609, 629, 685, 709, 718, 731, 770, 823, 836, 863, 878, 883, 895, 932, 945, 966, 990, 996, 1006, 1019, 1050, 1072, 1106, 1114, 1164, 1173, 1199, 1202, 1236, 1252, 1315, 1317, 1330, 1342, 1352, 1368, 1387, 1430, 1466, 1470, 1476, 1484, 1489, 1492, 1523, 1532, 1632, 1653, 2999, 3018, 3024, 3026, 3051, 3099, 3100, 3112, 3113, 3130, 3135, 3162, 3176, 3185, 3194, 3206, 3783
Zero-point energy: 161.3 kcal/mol
Entropy at 298.15 K (vibrations below 60 cm^-1 counted as 60): 499.9 J/(mol K)
Rotational constants (GHz): 1.385, 0.373, 0.328

30
CP(C)[C@@H](CO)Cc1ccccc1
P 1.10 2.38 -0.58
H 0.42 -2.36 -1.59
C -0.48 -1.79 1.62
H -2.01 -4.75 1.02
H 0.24 4.64 -0.49
H -0.69 1.06 0.41
H 2.16 3.62 1.19
C 0.94 -0.33 0.14
C -1.42 -3.86 0.84
C 1.78 2.61 1.11
O 0.26 0.14 -2.69
H 1.71 -0.53 -0.60
H -0.85 3.53 0.36
C -0.22 3.65 -0.52
H 0.92 0.84 -2.77
C 0.07 0.85 -0.35
C -0.81 -3.66 -0.40
H -0.35 -1.06 2.41
H 2.61 1.92 1.28
H -1.31 -0.32 -1.52
C -1.25 -2.92 1.85
C 0.13 -1.57 0.38
H -1.71 -3.07 2.81
H -1.25 1.38 -1.98
H 1.02 2.45 1.87
H -0.84 3.60 -1.41
C -0.04 -2.53 -0.62
H 1.43 -0.05 1.07
H -0.94 -4.39 -1.18
C -0.64 0.52 -1.66